Computed reaction enthalpies from bond strengths (isolated molecules, 298.15 K, bond dissociation enthalpies in kJ/mol, from a machine-learned potential, ±2 kJ/mol)

COCCC(=O)OC(C)=O + ammonia, N → CC(=O)OC(N)=O + CCOC: ΔH -33.0 kJ/mol
  broken: C-C in COCCC(=O)OC(C)=O 380.3, N-H in ammonia, N 448.6
  formed: C-N in CC(=O)OC(N)=O 433.0, C-H in CCOC 428.9